**Reaction enthalpies from bond strengths, calculated (isolated molecules, 298.15 K, bond dissociation enthalpies in kJ/mol, ±3 kJ/mol)**

NCC(=O)NCc1ccc(C(F)(F)F)cc1 + bromine (BrBr) -> hydrogen bromide (Br) + NC(Br)C(=O)NCc1ccc(C(F)(F)F)cc1: ΔH -61 kJ/mol
  broken: H-C in NCC(=O)NCc1ccc(C(F)(F)F)cc1 347, Br-Br in bromine (BrBr) 192
  formed: H-Br in hydrogen bromide (Br) 365, C-Br in NC(Br)C(=O)NCc1ccc(C(F)(F)F)cc1 235